## Computed conformers (gas phase, atoms numbered as in the SMILES, hydrogens last, ±0.1 kcal/mol)

### C=CCNc1cccc(CN)c1

conformer	shape	energy above the lowest (kcal/mol)
1	C1-C2-C3-N4 -121°; C2-C3-N4-C5 177°; C3-N4-C5-C6 19°; C8-C9-C10-N11 87°; C9-C10-N11-H24 -57°	0.00
2	C1-C2-C3-N4 -121°; C2-C3-N4-C5 178°; C3-N4-C5-C6 -164°; C8-C9-C10-N11 89°; C9-C10-N11-H24 -58°	0.03
3	C1-C2-C3-N4 -2°; C2-C3-N4-C5 -89°; C3-N4-C5-C6 22°; C8-C9-C10-N11 -89°; C9-C10-N11-H24 -57°	0.05
4	C1-C2-C3-N4 121°; C2-C3-N4-C5 -178°; C3-N4-C5-C6 -18°; C8-C9-C10-N11 145°; C9-C10-N11-H24 177°	0.06
5	C1-C2-C3-N4 134°; C2-C3-N4-C5 -84°; C3-N4-C5-C6 -164°; C8-C9-C10-N11 -93°; C9-C10-N11-H24 -57°	0.39

### C=CCNc1cccc(N)c1

conformer	shape	energy above the lowest (kcal/mol)
1	C1-C2-C3-N4 2°; C2-C3-N4-C5 90°; C3-N4-C5-C6 159°; C8-C9-N10-H21 26°	0.00
2	C1-C2-C3-N4 -120°; C2-C3-N4-C5 177°; C3-N4-C5-C6 -163°; C8-C9-N10-H21 -26°	0.18
3	C1-C2-C3-N4 0°; C2-C3-N4-C5 -70°; C3-N4-C5-C6 167°; C8-C9-N10-H21 -154°	0.20
4	C1-C2-C3-N4 -121°; C2-C3-N4-C5 178°; C3-N4-C5-C6 19°; C8-C9-N10-H21 -156°	0.32
5	C1-C2-C3-N4 0°; C2-C3-N4-C5 -70°; C3-N4-C5-C6 -16°; C8-C9-N10-H21 -156°	0.36